Calculated positions (bohr), relaxed positions (bohr), forces (hartree/bohr, ±0.00018) and work on the way back, half of force times distance (hartree), distorted molecules. Atoms in the order of the SMILES, hydrogens last

OC[C@@H](F)Cc1cccs1

{"atoms": ["O", "C", "C", "F", "C", "C", "C", "C", "C", "S", "H", "H", "H", "H", "H", "H", "H", "H", "H"],
 "positions": [[-4.5, -1.426, -2.127], [-2.676, -2.69, 0.093], [-0.274, -3.202, -0.9], [-0.275, -4.815, -3.053], [0.791, -1.035, -2.153], [1.365, 0.774, -0.125], [0.264, 3.234, 0.408], [1.225, 4.528, 2.347], [3.692, 3.616, 3.325], [4.276, 1.219, 1.421], [-4.408, -3.003, -2.951], [-3.613, -4.418, 0.33], [-2.628, -1.119, 1.524], [0.929, -3.846, 0.547], [2.904, -1.731, -2.698], [-0.101, 0.322, -3.526], [-1.303, 3.773, -0.966], [0.517, 6.396, 3.51], [4.638, 4.278, 4.935]],
 "relaxed_positions": [[-4.41, -1.528, -1.973], [-2.898, -2.602, -0.049], [-0.259, -3.193, -0.967], [-0.487, -5.025, -2.865], [1.132, -0.949, -2.1], [1.66, 1.053, -0.177], [0.247, 3.148, 0.368], [1.252, 4.598, 2.395], [3.412, 3.573, 3.363], [4.228, 0.853, 1.811], [-4.539, -2.754, -3.306], [-3.746, -4.332, 0.69], [-2.798, -1.222, 1.471], [0.836, -4.039, 0.562], [2.877, -1.64, -2.947], [-0.032, -0.153, -3.598], [-1.456, 3.616, -0.657], [0.417, 6.322, 3.093], [4.567, 4.273, 4.884]],
 "forces": [[0.0456, -0.0198, 0.0571], [-0.0866, 0.0631, -0.0211], [0.0176, -0.0027, -0.075], [-0.0186, -0.0306, 0.0213], [0.1084, 0.0619, -0.0027], [0.0382, 0.11, 0.0455], [-0.058, -0.0622, -0.0727], [0.0546, 0.0832, 0.1078], [-0.0942, 0.0151, -0.0579], [0.028, -0.07, -0.0009], [-0.0133, -0.0103, -0.031], [-0.0204, -0.0183, 0.0274], [-0.0037, -0.03, -0.0072], [0.0194, -0.0169, 0.0137], [-0.052, 0.018, -0.0058], [-0.0034, -0.0416, 0.0008], [0.014, -0.0016, 0.0321], [0.0083, -0.0507, -0.0433], [0.016, 0.0035, 0.0119]],
 "work": [[0.0075], [0.0139], [0.0026], [0.0072], [0.0211], [0.0198], [0.0046], [0.0062], [0.0118], [0.012], [0.0051], [0.0055], [0.0021], [0.0008], [0.0022], [0.0097], [0.004], [0.0105], [-0.0009]]}

Sum of the work: 0.1457 hartree. Energy above the relaxed shape: 0.1539 hartree

Cl[C@@H](CBr)c1ccncc1

{"atoms": ["Cl", "C", "C", "Br", "C", "C", "C", "N", "C", "C", "H", "H", "H", "H", "H", "H", "H"],
 "positions": [[3.194, 0.268, 4.328], [0.576, 1.41, 2.48], [1.35, 3.984, 1.492], [-1.466, 5.557, -0.256], [-0.078, -0.459, 0.447], [-2.341, -1.54, 0.181], [-3.046, -3.169, -1.625], [-1.394, -3.861, -3.395], [0.922, -2.859, -3.249], [1.666, -1.172, -1.387], [-0.993, 1.604, 3.789], [1.863, 5.235, 3.03], [2.888, 3.843, 0.143], [-3.912, -0.997, 1.695], [-4.912, -3.994, -1.763], [2.242, -3.445, -4.694], [3.582, -0.459, -1.358]],
 "relaxed_positions": [[3.194, 0.268, 4.328], [0.576, 1.41, 2.48], [1.35, 3.984, 1.492], [-1.466, 5.557, -0.256], [-0.078, -0.459, 0.447], [-2.485, -1.491, 0.32], [-3.046, -3.169, -1.625], [-1.394, -3.861, -3.395], [0.922, -2.859, -3.249], [1.666, -1.172, -1.387], [-0.993, 1.604, 3.789], [1.863, 5.235, 3.03], [2.888, 3.843, 0.143], [-3.912, -0.997, 1.695], [-4.912, -3.994, -1.763], [2.242, -3.445, -4.694], [3.582, -0.459, -1.358]],
 "forces": [[-0.0003, -0.0003, -0.0005], [-0.003, -0.001, 0.0002], [-0.0005, -0.0006, -0.0009], [0.0002, -0.0003, 0.0002], [0.0471, 0.01, -0.0114], [-0.0954, 0.0314, 0.0901], [0.007, -0.0251, -0.0366], [0.002, -0.006, -0.0092], [-0.0015, -0.0011, -0.0006], [0.0099, 0.003, -0.0009], [-0.0007, -0.0002, 0.0002], [0.0001, 0.0, 0.0002], [-0.0001, 0.0, 0.0], [0.0341, -0.0117, -0.0328], [0.0004, 0.0024, 0.003], [0.0003, 0.0, -0.0001], [0.0004, -0.0006, -0.001]],
 "work": [[0.0], [0.0], [0.0], [0.0], [0.0], [0.0139], [0.0], [0.0], [0.0], [0.0], [0.0], [0.0], [0.0], [0.0], [0.0], [0.0], [0.0]]}

Sum of the work: 0.0139 hartree. Energy above the relaxed shape: 0.0144 hartree

OCCCSSC[SiH3]

{"atoms": ["O", "C", "C", "C", "S", "S", "C", "Si", "H", "H", "H", "H", "H", "H", "H", "H", "H", "H", "H", "H"],
 "positions": [[1.839, 2.463, 0.999], [1.071, 3.769, -1.257], [-0.41, 2.149, -3.046], [-3.075, 1.557, -2.248], [-3.548, -0.204, 0.552], [-2.089, -3.701, -0.239], [1.16, -3.654, 0.705], [1.48, -3.507, 4.192], [0.388, 1.844, 1.865], [-0.092, 5.485, -0.779], [2.757, 4.379, -2.22], [-0.379, 3.098, -4.895], [0.639, 0.365, -3.321], [-4.12, 0.526, -3.877], [-4.092, 3.262, -1.871], [2.198, -2.179, -0.199], [1.891, -5.443, 0.058], [0.207, -1.212, 5.173], [0.303, -5.752, 5.436], [4.215, -3.44, 4.981]],
 "relaxed_positions": [[1.831, 2.528, 1.004], [1.058, 3.78, -1.238], [-0.399, 2.108, -3.068], [-3.113, 1.559, -2.306], [-3.558, -0.253, 0.589], [-2.133, -3.709, -0.31], [1.149, -3.654, 0.733], [1.47, -3.481, 4.259], [0.336, 1.904, 1.829], [-0.07, 5.457, -0.784], [2.794, 4.429, -2.132], [-0.458, 3.066, -4.897], [0.618, 0.338, -3.361], [-4.111, 0.559, -3.803], [-4.133, 3.316, -1.93], [2.178, -2.145, -0.209], [1.892, -5.461, 0.063], [0.203, -1.197, 5.231], [0.278, -5.739, 5.377], [4.171, -3.406, 4.954]],
 "forces": [[0.013, 0.0116, -0.0147], [-0.0153, 0.0086, 0.0211], [0.0128, -0.0151, -0.01], [-0.016, -0.0208, -0.0473], [0.0021, -0.0138, 0.0169], [-0.0136, 0.0024, -0.0067], [0.0001, -0.0028, 0.0096], [0.0076, -0.0005, 0.0189], [-0.0107, -0.0009, 0.0016], [0.0119, -0.0118, -0.0016], [0.0085, 0.0032, 0.003], [-0.006, -0.0022, 0.0038], [-0.0044, 0.0055, -0.0003], [0.0165, 0.0175, 0.0268], [-0.0093, 0.0144, 0.0014], [0.0062, 0.0102, -0.007], [0.0026, -0.0085, -0.0044], [0.0013, -0.0018, -0.0013], [0.0016, 0.0044, -0.0056], [-0.0087, 0.0004, -0.0043]],
 "work": [[0.0003], [0.0003], [0.0005], [0.0017], [0.0006], [0.0005], [0.0001], [0.0006], [0.0002], [0.0003], [0.0004], [0.0003], [0.0], [0.0014], [0.0005], [0.0001], [0.0001], [-0.0001], [0.0002], [0.0003]]}

Sum of the work: 0.0083 hartree. Energy above the relaxed shape: 0.0085 hartree

N/C=C/C=C\C=C/F

{"atoms": ["N", "C", "C", "C", "C", "C", "C", "F", "H", "H", "H", "H", "H", "H", "H", "H"],
 "positions": [[-2.274, 2.587, 5.535], [-2.563, 2.112, 2.979], [-0.933, 0.834, 1.503], [-1.501, 0.308, -1.111], [-0.027, -0.92, -2.796], [2.439, -1.968, -2.252], [3.902, -3.125, -3.945], [3.176, -3.403, -6.366], [-0.506, 2.405, 6.209], [-3.136, 4.15, 6.177], [-4.692, 2.896, 2.039], [0.837, 0.188, 2.304], [-3.317, 0.994, -1.776], [-0.717, -1.151, -4.705], [3.212, -1.848, -0.365], [5.742, -3.922, -3.586]],
 "relaxed_positions": [[-2.274, 2.587, 5.535], [-2.563, 2.112, 2.979], [-0.933, 0.834, 1.503], [-1.501, 0.308, -1.111], [-0.027, -0.92, -2.796], [2.439, -1.968, -2.252], [3.902, -3.125, -3.945], [3.176, -3.403, -6.366], [-0.506, 2.405, 6.209], [-3.136, 4.15, 6.177], [-4.338, 2.766, 2.195], [0.837, 0.188, 2.304], [-3.317, 0.994, -1.776], [-0.717, -1.151, -4.705], [3.212, -1.848, -0.365], [5.742, -3.922, -3.586]],
 "forces": [[-0.0043, 0.0007, -0.0022], [-0.0608, 0.0234, -0.0258], [-0.0056, 0.0018, -0.0027], [-0.0002, -0.0004, -0.0014], [-0.0001, 0.0001, 0.0005], [0.0005, -0.0003, 0.0003], [-0.0002, 0.0002, -0.0004], [0.0, -0.0001, 0.0004], [0.0006, -0.0003, -0.0009], [-0.0002, 0.0003, 0.0001], [0.0696, -0.0259, 0.031], [-0.0001, 0.0004, 0.0009], [0.0007, -0.0001, 0.0005], [0.0001, 0.0001, 0.0001], [-0.0002, 0.0001, -0.0004], [0.0002, -0.0001, 0.0001]],
 "work": [[0.0], [0.0], [0.0], [0.0], [0.0], [0.0], [0.0], [0.0], [0.0], [0.0], [0.0164], [0.0], [0.0], [0.0], [0.0], [0.0]]}

Sum of the work: 0.0164 hartree. Energy above the relaxed shape: 0.0201 hartree

N=C(Cc1ccc(N)cc1)OCCl

{"atoms": ["N", "C", "C", "C", "C", "C", "C", "N", "C", "C", "O", "C", "Cl", "H", "H", "H", "H", "H", "H", "H", "H", "H", "H", "H"],
 "positions": [[-1.899, 3.673, 0.479], [0.428, 3.879, -0.088], [2.263, 1.824, -0.61], [1.333, -0.804, -0.311], [1.175, -2.022, 2.069], [0.185, -4.362, 2.349], [-0.862, -5.623, 0.226], [-1.866, -8.077, 0.515], [-0.83, -4.449, -2.187], [0.221, -2.055, -2.378], [1.436, 6.217, -0.424], [-0.153, 8.238, -0.013], [1.602, 11.029, -0.486], [-2.43, 1.827, 0.705], [3.857, 2.181, 0.773], [3.094, 2.096, -2.474], [1.992, -1.101, 3.774], [0.109, -5.341, 4.174], [-2.518, -8.591, 2.25], [-3.144, -8.477, -0.925], [-1.589, -5.367, -3.779], [0.263, -1.112, -4.192], [-0.914, 8.253, 1.902], [-1.714, 8.218, -1.44]],
 "relaxed_positions": [[-1.907, 3.69, 0.517], [0.403, 3.878, -0.078], [2.325, 1.825, -0.546], [1.256, -0.788, -0.293], [1.181, -2.004, 2.041], [0.122, -4.389, 2.301], [-0.905, -5.631, 0.212], [-1.863, -8.076, 0.438], [-0.834, -4.425, -2.134], [0.229, -2.04, -2.371], [1.49, 6.177, -0.38], [-0.174, 8.225, 0.017], [1.591, 11.014, -0.453], [-2.386, 1.837, 0.661], [3.882, 2.122, 0.772], [3.099, 2.129, -2.433], [1.965, -1.075, 3.687], [0.103, -5.305, 4.13], [-2.484, -8.519, 2.18], [-3.139, -8.546, -0.892], [-1.603, -5.369, -3.779], [0.26, -1.137, -4.207], [-0.896, 8.22, 1.937], [-1.714, 8.185, -1.333]],
 "forces": [[0.0019, -0.0006, 0.0055], [-0.0309, 0.0048, -0.0048], [0.041, 0.0065, 0.0214], [-0.0252, -0.0166, 0.0047], [0.0279, 0.038, 0.005], [-0.0215, -0.0364, -0.0105], [-0.0033, -0.0029, 0.002], [-0.0133, 0.0031, -0.0233], [0.0103, 0.004, 0.043], [0.0112, 0.0069, 0.0045], [0.0224, -0.0212, -0.001], [-0.0311, 0.0087, -0.0119], [0.0021, 0.0011, 0.0005], [0.0058, 0.0058, -0.0037], [-0.0127, -0.005, -0.0155], [-0.0011, 0.0023, -0.0011], [-0.007, -0.0042, -0.016], [0.002, 0.0072, -0.0072], [0.0032, 0.0075, -0.0095], [0.0153, 0.0006, 0.023], [-0.0087, -0.0102, -0.0162], [-0.0011, -0.0006, -0.0014], [0.0009, -0.0004, -0.0032], [0.0118, 0.0016, 0.0155]],
 "work": [[0.0001], [0.0004], [0.002], [0.0009], [0.0004], [0.0014], [0.0001], [0.0009], [0.0012], [0.0001], [0.001], [0.0001], [0.0], [0.0002], [0.0], [0.0], [0.0007], [0.0003], [0.0007], [0.0004], [0.0001], [0.0], [0.0], [0.0008]]}

Sum of the work: 0.0116 hartree. Energy above the relaxed shape: 0.0115 hartree